**Geometry and vibrations of NC(=O)[C@H]1CC[C@H]1Cc1ccccc1, C12H15NO, computed (gas phase, Å, at the energy minimum)**

29
NC(=O)[C@H]1CC[C@H]1Cc1ccccc1 C12H15NO
H 3.011 2.327 -0.410
C 1.501 -0.029 0.952
C 1.460 -1.425 0.386
C -3.691 -0.381 0.060
H -1.679 2.340 -0.113
H 0.619 -3.239 0.713
C 2.657 1.301 -0.334
C -1.583 -0.927 -0.977
C -3.264 0.935 0.212
C -1.142 0.387 -0.825
H -0.928 -1.651 -1.445
H -4.673 -0.677 0.399
H 0.113 -2.023 1.819
N 0.769 -2.336 1.128
H 0.187 1.689 -1.882
C 1.150 1.091 -0.079
H -3.917 1.667 0.666
O 2.037 -1.739 -0.641
C 2.948 0.539 0.975
C -2.848 -1.310 -0.538
H 0.747 1.933 0.488
H 3.089 1.206 1.823
H 0.954 0.019 1.892
H 3.746 -0.198 0.949
H 0.686 0.001 -1.863
H 2.985 0.729 -1.199
H -3.175 -2.333 -0.670
C 0.241 0.792 -1.260
C -2.001 1.312 -0.227

Vibrational wavenumbers, cm⁻¹: 24, 34, 64, 74, 134, 152, 226, 254, 295, 352, 355, 388, 413, 428, 493, 572, 578, 610, 628, 677, 713, 748, 766, 780, 808, 826, 863, 898, 916, 934, 961, 990, 996, 1005, 1018, 1035, 1050, 1065, 1095, 1100, 1122, 1146, 1172, 1191, 1199, 1215, 1232, 1253, 1268, 1273, 1289, 1294, 1328, 1336, 1360, 1393, 1440, 1477, 1484, 1496, 1499, 1532, 1629, 1631, 1653, 1752, 3033, 3046, 3072, 3075, 3085, 3100, 3130, 3144, 3165, 3171, 3184, 3192, 3205, 3594, 3731
Zero-point energy: 6.751 eV
Entropy at 298.15 K (vibrations below 60 cm^-1 counted as 60): 470.3 J/(mol K)
Rotational constants (GHz): 1.237, 0.494, 0.413